Geometry, computed (isolated molecules, Å, at the energy minimum):

29
C12H12O5
C -0.2902 1.2177 3.0528
H -1.3602 1.2684 -1.6578
H -0.0518 1.4400 4.0887
H 0.4911 -0.8057 2.8500
H 2.1737 -1.1204 -1.9874
O 0.6408 1.4402 0.8792
H 2.2721 1.4173 -1.9573
H -1.6642 -2.8557 -2.7725
H 0.7991 -3.0737 -2.6109
C 1.3526 1.3810 -1.3785
C 0.4990 0.2085 -1.8003
C 0.3247 -2.1236 -2.4112
C 1.7477 1.2554 0.0709
C -1.6638 -0.7758 -2.2358
C -0.8851 0.3240 -1.8852
H -1.0887 -1.6774 0.0224
O -0.6120 -1.5824 0.8619
H 0.8040 2.3120 -1.5108
C -1.0607 -2.0019 -2.4985
H -1.0812 -0.6886 3.6321
O 2.8244 0.9628 0.4887
C 1.0984 -1.0235 -2.0653
C -1.1833 -0.5764 1.5379
O 1.6915 2.5095 2.5822
C 0.8125 1.7974 2.2132
O -2.1679 0.0064 1.1629
H -1.2215 1.7224 2.7903
C -0.4629 -0.2833 2.8308
H -2.7381 -0.6746 -2.2926
SMILES: O=C(O)CCC(=O)OC(=O)Cc1ccccc1

26
C10H10O6
H 0.8392 -1.0846 -1.3664
H 2.7445 -2.0549 0.8295
C -1.7054 2.3981 -1.6222
C -2.1753 -1.2198 1.0537
H -1.9439 3.0252 -2.4622
O -0.5407 1.2302 -0.1237
C -0.4660 2.0138 -1.2340
C -2.6182 1.8066 -0.6879
C -2.1798 0.2592 1.3692
H -3.1729 0.4911 1.7429
C -1.8583 1.1130 0.1958
O 3.9750 0.0593 0.8025
C 0.1530 -1.4163 0.5961
H -1.4547 0.4302 2.1649
O -1.1357 -1.6596 0.2264
H -3.6908 1.8868 -0.6750
H 0.5269 2.1931 -1.6014
H 4.1827 1.0021 0.7813
O 2.4304 0.7791 -0.6486
C 1.0896 -1.7400 -0.5320
O -3.0197 -1.9938 1.3712
O 0.4683 -1.0431 1.6906
H 3.1923 -2.0228 -0.8689
H 0.8858 -2.7615 -0.8511
C 2.5384 -1.5702 -0.1216
C 2.9353 -0.1213 -0.0290
SMILES: O=C(O)CCC(=O)OC(=O)Cc1ccco1

18
C6H6O6
C 1.0135 1.7784 0.2472
H -2.2524 -0.0927 0.1557
H 1.2181 -0.8414 -3.2807
O -0.2150 0.0111 -1.7255
C -1.8122 -0.3400 1.1255
C 1.7950 0.8884 -0.6881
O 1.7841 -0.3650 -2.6594
C -0.3478 -0.0450 1.0175
O -0.1509 1.2928 0.8097
O 0.5426 -0.8374 1.1335
H 2.5228 1.5191 -1.1907
C -2.0777 -1.7930 1.4315
H -1.4813 -2.5205 0.8605
O -2.9045 -2.1495 2.2320
C 0.9802 0.1488 -1.7180
H 2.3361 0.1429 -0.1067
H -2.2755 0.2995 1.8742
O 1.3247 2.9035 0.4818
SMILES: O=CCC(=O)OC(=O)CC(=O)O

28
C12H12O4
C -3.0934 0.8705 -0.0530
H 0.6690 0.9872 -3.0268
C -0.8789 1.8113 -0.2131
C -0.5872 0.9864 -1.2981
H -1.3590 -0.5366 -2.5989
C -0.1076 -1.2824 1.8659
O 3.1279 -2.6523 2.0215
H 1.4897 -0.1948 2.7365
C -1.5708 0.1094 -1.7555
C 1.2685 -1.2319 2.4861
H -2.3361 2.4041 1.2446
H -4.0608 0.8268 0.4273
O 2.4651 -1.4006 0.3253
H -3.5630 -0.6402 -1.5047
H 1.3057 1.9102 -1.6724
H 1.0840 -1.1479 -1.7207
C 1.6132 -0.2136 -1.5353
H 2.5464 -0.2587 -2.1017
C 2.3751 -1.8107 1.6389
C -2.1237 1.7548 0.4063
C 0.7757 0.9974 -1.9417
C -2.8142 0.0485 -1.1395
C 1.9823 -0.1823 -0.0824
H 1.2491 -1.8028 3.4144
O 1.9268 0.7698 0.6431
H -0.1210 2.4899 0.1535
H -0.9084 -0.8661 2.4992
O -0.3547 -1.7452 0.7812
SMILES: O=CCC(=O)OC(=O)CCc1ccccc1

25
C9H12O4
O -0.3591 -1.5430 2.5204
C -0.4469 -3.2962 -1.8707
H 2.8766 0.6685 1.9740
C 2.3229 -0.1693 1.5514
H 2.8889 -0.5738 0.7131
C -1.5835 2.8697 -2.0679
O -1.3176 1.7970 0.3072
C 0.9590 0.2927 1.0900
C 1.0324 1.3493 0.0119
H 2.2211 -0.9350 2.3162
O -0.3218 2.3550 -1.6256
H -2.2426 -2.2666 0.5687
H -1.9286 3.6528 -1.3981
H 1.5944 2.2083 0.3835
C -0.3912 -1.6273 1.3206
H -1.4038 3.2638 -3.0610
H -1.2497 -3.5510 1.2244
H -0.1382 -3.5545 -2.8525
O 0.2479 -0.8103 0.4809
H -2.3231 2.0741 -2.0973
H 0.3626 0.6471 1.9281
C -0.7918 -2.9972 -0.7567
C -1.2260 -2.6645 0.5947
H 1.5543 0.9728 -0.8666
C -0.3362 1.8377 -0.3888
SMILES: C#CCC(=O)O[C@@H](C)CC(=O)OC